# Heats of reaction, computed (isolated molecules, 298.15 K, machine-learned potential, ±3 kJ/mol)

reaction: type; ΔH (kJ/mol)
C=CCOC(C=C)CF + water, O = C=CCOC(CF)CCO: addition of water to the C=C bond; -38.5
C=CCOC(C=C)CO + methane, C = ethylene, C=C + C=CC(CO)OCC: exchange of groups with methane; 15.3
C=CCOC(C=C)Cc1ccccc1 + methane, C = C=CCOC(C)C=C + toluene, Cc1ccccc1: exchange of groups with methane; 15.6
C=CCOC(C=C)OC + bromine, BrBr = C=CCOC(OC)C(Br)CBr: addition of bromine to the C=C bond; -115.9
C=CCOC(C=C)OC(F)(F)F + bromine, BrBr = C=CCOC(OC(F)(F)F)C(Br)CBr: addition of bromine to the C=C bond; -114.8
C=CCOC(C=C)S(C)(=O)=O + 1,3-butadiene, C=CC=C = C=CCOC(C1CC=CCC1)S(C)(=O)=O: Diels-Alder reaction with 1,3-butadiene; -156.7
C=CCOC(C=C)S(C)=O + water, O = C=CC(OCCCO)S(C)=O: addition of water to the C=C bond; -35.7
C=CCOC(C=C)c1ccc(C(F)(F)F)cc1 + nitric acid, O[N+](=O)[O-] = C=CCOC(C=C)c1ccc(C(F)(F)F)c([N+](=O)[O-])c1 + water, O: nitration of the aromatic ring with nitric acid; -92.6